Calculated bond dissociation enthalpies (isolated molecules, 298.15 K, machine-learned potential, ±2 kJ/mol)

FC(Cl)C1CC1:

bond: radicals formed, bond dissociation enthalpy (kJ/mol)
C-Cl: F[CH]C1CC1 + [Cl] (chlorine atom), 352
C-H: F[C](Cl)C1CC1 + [H] (hydrogen atom), 406
C-C: F[CH]Cl + [CH]1CC1, 424
C-H: FC(Cl)[C]1CC1 + [H] (hydrogen atom), 448
C-H: FC(Cl)C1[CH]C1 + [H] (hydrogen atom), 457
C-F: [F] (fluorine atom) + Cl[CH]C1CC1, 459

C=C(Oc1ccccc1)C1CO1:

C-O: C=C([O])C1CO1 + [c]1ccccc1 (phenyl radical), 324
C-O: C=[C]C1CO1 + [O]c1ccccc1 (phenoxy radical), 330
C-H: C=C(Oc1ccccc1)[C]1CO1 + [H] (hydrogen atom), 409
C-H: C=C(Oc1ccccc1)C1[CH]O1 + [H] (hydrogen atom), 437
C-C: C=[C]Oc1ccccc1 + [CH]1CO1, 443
C-H: C=C(Oc1c[c]ccc1)C1CO1 + [H] (hydrogen atom), 472
C-H: C=C(Oc1cc[c]cc1)C1CO1 + [H] (hydrogen atom), 474
C-H: C=C(Oc1[c]cccc1)C1CO1 + [H] (hydrogen atom), 478
C-H: [CH]=C(Oc1ccccc1)C1CO1 + [H] (hydrogen atom), 480

NC(=O)C1=CCCC1c1ccc(F)cc1:

C-H: NC(=O)C1=CCC[C]1c1ccc(F)cc1 + [H] (hydrogen atom), 339
C-H: NC(=O)C1=C[CH]CC1c1ccc(F)cc1 + [H] (hydrogen atom), 341
C-C: NC(=O)C1=CCC[CH]1 + Fc1cc[c]cc1, 378
C-H: NC(=O)C1=CC[CH]C1c1ccc(F)cc1 + [H] (hydrogen atom), 406
C-N: [NH2] (amino radical) + O=[C]C1=CCCC1c1ccc(F)cc1, 414
C-C: N[C]=O + Fc1ccc(C2[C]=CCC2)cc1, 435
N-H: [NH]C(=O)C1=CCCC1c1ccc(F)cc1 + [H] (hydrogen atom), 466
C-H: NC(=O)C1=CCCC1c1[c]cc(F)cc1 + [H] (hydrogen atom), 473
C-H: NC(=O)C1=[C]CCC1c1ccc(F)cc1 + [H] (hydrogen atom), 475
C-H: NC(=O)C1=CCCC1c1c[c]c(F)cc1 + [H] (hydrogen atom), 482
C-F: NC(=O)C1=CCCC1c1cc[c]cc1 + [F] (fluorine atom), 529

C=CCOC=CC=O:

C-O: [CH2]C=C (allyl radical) + [O]C=CC=O, 223
C-H: C=C[CH]OC=CC=O + [H] (hydrogen atom), 351
C-H: C=CCOC=C[C]=O + [H] (hydrogen atom), 375
C-C: [CH]=C (vinyl radical) + [CH2]OC=CC=O, 417
C-C: [CH]=COCC=C + [CH]=O (formyl radical), 422
C-O: C=CC[O] + [CH]=CC=O, 438
C-H: C=[C]COC=CC=O + [H] (hydrogen atom), 460
C-H: C=CCO[C]=CC=O + [H] (hydrogen atom), 464
C-H: [CH]=CCOC=CC=O + [H] (hydrogen atom), 467
C-H: C=CCOC=[C]C=O + [H] (hydrogen atom), 477

CN1CC(CCO)C1:

C-N: [CH3] (methyl radical) + OCCC1C[N]C1, 342
C-C: [CH2]C1CN(C)C1 + [CH2]O, 366
C-H: CN1CC(C[CH]O)C1 + [H] (hydrogen atom), 390
C-H: [CH2]N1CC(CCO)C1 + [H] (hydrogen atom), 395
C-C: CN1C[CH]C1 + [CH2]CO, 395
C-H: CN1[CH]C(CCO)C1 + [H] (hydrogen atom), 401
C-O: [CH2]CC1CN(C)C1 + [OH] (hydroxyl radical), 403
C-H: CN1CC([CH]CO)C1 + [H] (hydrogen atom), 412
C-H: CN1C[C](CCO)C1 + [H] (hydrogen atom), 422
O-H: CN1CC(CC[O])C1 + [H] (hydrogen atom), 448

CC(=O)C(O)C=COC(F)(F)F:

C-C: C[C]=O (acetyl radical) + O[CH]C=COC(F)(F)F, 272
C-H: CC(=O)[C](O)C=COC(F)(F)F + [H] (hydrogen atom), 295
C-O: CC(=O)[CH]C=COC(F)(F)F + [OH] (hydroxyl radical), 321
C-O: CC(=O)C(O)C=C[O] + F[C](F)F, 325
C-C: CC(=O)[CH]O + [CH]=COC(F)(F)F, 359
C-C: [CH3] (methyl radical) + O=[C]C(O)C=COC(F)(F)F, 371
C-H: [CH2]C(=O)C(O)C=COC(F)(F)F + [H] (hydrogen atom), 403
O-H: CC(=O)C([O])C=COC(F)(F)F + [H] (hydrogen atom), 451
C-O: [CH]=CC(O)C(C)=O + [O]C(F)(F)F, 460
C-H: CC(=O)C(O)C=[C]OC(F)(F)F + [H] (hydrogen atom), 472
C-H: CC(=O)C(O)[C]=COC(F)(F)F + [H] (hydrogen atom), 475
C-F: CC(=O)C(O)C=CO[C](F)F + [F] (fluorine atom), 535

CSCC=Cc1cccc(OC(C)=O)c1:

C-S: C[S] + [CH2]C=Cc1cccc(OC(C)=O)c1, 231
C-S: [CH3] (methyl radical) + CC(=O)Oc1cccc(C=CC[S])c1, 315
C-O: CSCC=Cc1cccc([O])c1 + C[C]=O (acetyl radical), 319
C-H: CS[CH]C=Cc1cccc(OC(C)=O)c1 + [H] (hydrogen atom), 329
C-C: CSCC=Cc1cccc(O[C]=O)c1 + [CH3] (methyl radical), 389
C-H: [CH2]SCC=Cc1cccc(OC(C)=O)c1 + [H] (hydrogen atom), 394
C-C: [CH2]SC + [CH]=Cc1cccc(OC(C)=O)c1, 396
C-H: [CH2]C(=O)Oc1cccc(C=CCSC)c1 + [H] (hydrogen atom), 413
C-O: CSCC=Cc1c[c]ccc1 + CC([O])=O, 418
C-H: CSCC=[C]c1cccc(OC(C)=O)c1 + [H] (hydrogen atom), 437
C-H: CSC[C]=Cc1cccc(OC(C)=O)c1 + [H] (hydrogen atom), 457
C-H: CSCC=Cc1[c]c(OC(C)=O)ccc1 + [H] (hydrogen atom), 471
C-H: CSCC=Cc1[c]ccc(OC(C)=O)c1 + [H] (hydrogen atom), 472
C-H: CSCC=Cc1c[c]cc(OC(C)=O)c1 + [H] (hydrogen atom), 473
C-H: CSCC=Cc1cc[c]c(OC(C)=O)c1 + [H] (hydrogen atom), 482
C-C: [CH]=CCSC + CC(=O)Oc1c[c]ccc1, 491

C=C(C)CC=C=CC(C)=O:

C-C: [CH2]C(=C)C + [CH]=C=CC(C)=O, 273
C-C: [CH]=C=CCC(=C)C + C[C]=O (acetyl radical), 318
C-H: C=C(C)[CH]C=C=CC(C)=O + [H] (hydrogen atom), 334
C-H: C=C(C)C[C]=C=CC(C)=O + [H] (hydrogen atom), 359
C-C: C=C(C)CC=C=C[C]=O + [CH3] (methyl radical), 360
C-C: C=[C]C + [CH2]C=C=CC(C)=O, 361
C-H: [CH2]C(=C)CC=C=CC(C)=O + [H] (hydrogen atom), 373
C-H: C=C(C)CC=C=[C]C(C)=O + [H] (hydrogen atom), 384
C-H: [CH2]C(=O)C=C=CCC(=C)C + [H] (hydrogen atom), 404
C-C: C=[C]CC=C=CC(C)=O + [CH3] (methyl radical), 418
C-H: [CH]=C(C)CC=C=CC(C)=O + [H] (hydrogen atom), 470